Relaxed molecules: computed positions (bohr); atoms in the order of the SMILES, hydrogens last

C=CCC(=O)c1ccco1

Angles: C1–C2–C3 123°, C2–C3–C4 113°, C3–C4–O5 123°, C3–C4–C6 117°, O5–C4–C6 120°, C4–C6–C7 131°, C4–C6–O10 118°, C7–C6–O10 110°, C6–C7–C8 106°, C7–C8–C9 106°, C8–C9–O10 111°, C6–O10–C9 107°

{"atoms": ["C", "C", "C", "C", "O", "C", "C", "C", "C", "O", "H", "H", "H", "H", "H", "H", "H", "H"],
 "positions": [[-0.307, -1.451, 6.742], [1.15, -1.474, 4.693], [0.133, -1.442, 2.06], [1.339, 0.579, 0.431], [3.093, 1.878, 1.138], [0.315, 0.91, -2.125], [0.969, 2.519, -4.027], [-0.691, 1.978, -6.074], [-2.223, 0.083, -5.264], [-1.648, -0.595, -2.866], [-2.345, -1.378, 6.598], [0.502, -1.493, 8.616], [3.185, -1.512, 4.884], [-1.913, -1.183, 2.048], [0.474, -3.25, 1.11], [2.455, 3.899, -3.931], [-0.743, 2.867, -7.899], [-3.748, -0.935, -6.134]]}

CN(C)[C@H]1C=C[C@@H](CCO)C=C1

Angles: C1–N2–C3 109°, C1–N2–C4 111°, C3–N2–C4 111°, N2–C4–C5 109°, N2–C4–C12 110°, C5–C4–C12 111°, C4–C5–C6 122°, C5–C6–C7 124°, C6–C7–C8 114°, C6–C7–C11 111°, C8–C7–C11 112°, C7–C8–C9 116°, C8–C9–O10 114°, C7–C11–C12 123°, C4–C12–C11 122°

C7 [C@@H]: H22, C8, C11 clockwise seen from C6

{"atoms": ["C", "N", "C", "C", "C", "C", "C", "C", "C", "O", "C", "C", "H", "H", "H", "H", "H", "H", "H", "H", "H", "H", "H", "H", "H", "H", "H", "H", "H"],
 "positions": [[3.866, -0.919, -3.047], [1.147, -0.807, -2.615], [-0.165, -1.769, -4.841], [0.323, 1.811, -2.022], [-2.474, 1.823, -1.518], [-3.411, 1.75, 0.816], [-1.823, 1.921, 3.156], [-1.824, -0.528, 4.748], [-0.194, -2.682, 3.754], [-1.039, -3.702, 1.443], [0.796, 2.804, 2.551], [1.758, 2.804, 0.224], [4.465, 0.361, -4.569], [4.38, -2.84, -3.572], [4.881, -0.428, -1.331], [0.11, -0.541, -6.497], [-2.174, -1.942, -4.462], [0.565, -3.639, -5.286], [0.739, 3.007, -3.677], [-3.738, 1.784, -3.125], [-5.436, 1.619, 1.089], [-2.699, 3.36, 4.357], [-1.149, -0.062, 6.646], [-3.768, -1.191, 4.939], [1.769, -2.045, 3.595], [-0.23, -4.205, 5.143], [-0.258, -2.742, 0.077], [1.936, 3.486, 4.113], [3.65, 3.518, -0.093]]}

CS[C@@H](O)/C=C/C(=O)Br

Angles: C1–S2–C3 100°, S2–C3–O4 113°, S2–C3–C5 110°, O4–C3–C5 110°, C3–C5–C6 123°, C5–C6–C7 125°, C6–C7–O8 125°, C6–C7–Br9 116°, O8–C7–Br9 119°

C3 [C@@H]: H13, O4, C5 clockwise seen from S2
C5=C6 E: C3 and C7 on opposite sides

{"atoms": ["C", "S", "C", "O", "C", "C", "C", "O", "Br", "H", "H", "H", "H", "H", "H", "H"],
 "positions": [[-1.663, -1.475, 3.548], [0.179, 1.334, 4.115], [2.034, 1.435, 1.219], [3.703, -0.614, 0.981], [0.331, 1.535, -1.016], [0.22, -0.282, -2.76], [-1.489, -0.281, -4.945], [-1.575, -1.87, -6.523], [-3.813, 2.619, -5.194], [-2.602, -1.911, 5.322], [-0.437, -3.038, 3.027], [-3.071, -1.159, 2.087], [3.047, 3.231, 1.377], [4.586, -0.779, 2.559], [-0.89, 3.171, -1.13], [1.442, -1.917, -2.67]]}

O/C(=C/CF)Cc1cccs1

Angles: O1–C2–C3 119°, O1–C2–C6 115°, C3–C2–C6 126°, C2–C3–C4 124°, C3–C4–F5 111°, C2–C6–C7 112°, C6–C7–C8 128°, C6–C7–S11 121°, C8–C7–S11 111°, C7–C8–C9 113°, C8–C9–C10 112°, C9–C10–S11 112°, C7–S11–C10 92°

C2=C3 E: O1 and C4 on opposite sides

{"atoms": ["O", "C", "C", "C", "F", "C", "C", "C", "C", "C", "S", "H", "H", "H", "H", "H", "H", "H", "H", "H"],
 "positions": [[-2.073, -2.691, 2.044], [-1.137, -0.316, 2.368], [-0.512, 0.434, 4.7], [0.415, 2.999, 5.339], [-1.585, 4.593, 6.032], [-1.042, 1.259, 0.004], [0.186, -0.113, -2.149], [-0.951, -1.108, -4.25], [0.775, -2.361, -5.887], [3.19, -2.299, -4.989], [3.378, -0.734, -2.163], [-2.004, -3.109, 0.274], [-0.786, -0.9, 6.224], [1.694, 2.94, 6.948], [1.377, 3.915, 3.768], [-0.101, 3.048, 0.374], [-2.981, 1.7, -0.548], [-2.951, -0.914, -4.616], [0.247, -3.255, -7.642], [4.864, -3.09, -5.832]]}

Cc1ccc(CNC(=O)CC(F)(F)F)cc1

Angles: C1–C2–C3 121°, C1–C2–C16 121°, C3–C2–C16 118°, C2–C3–C4 121°, C3–C4–C5 121°, C4–C5–C6 121°, C4–C5–C15 119°, C6–C5–C15 120°, C5–C6–N7 112°, C6–N7–C8 121°, N7–C8–O9 124°, N7–C8–C10 116°, O9–C8–C10 120°, C8–C10–C11 114°, C10–C11–F12 112°, C10–C11–F13 112°, C10–C11–F14 111°, F12–C11–F13 107°, F12–C11–F14 107°, F13–C11–F14 108°, C5–C15–C16 120°, C2–C16–C15 121°

{"atoms": ["C", "C", "C", "C", "C", "C", "N", "C", "O", "C", "C", "F", "F", "F", "C", "C", "H", "H", "H", "H", "H", "H", "H", "H", "H", "H", "H", "H"],
 "positions": [[-0.999, 0.375, 8.199], [-1.142, -0.487, 5.497], [-3.458, -0.823, 4.3], [-3.575, -1.562, 1.776], [-1.38, -1.99, 0.399], [-1.488, -2.718, -2.349], [-0.543, -0.728, -3.999], [1.889, -0.703, -4.794], [3.371, -2.426, -4.443], [2.685, 1.628, -6.287], [2.463, 4.069, -4.841], [0.035, 4.712, -4.422], [3.591, 3.944, -2.593], [3.509, 5.975, -6.121], [0.951, -1.676, 1.599], [1.059, -0.934, 4.109], [0.444, -0.664, 9.233], [-2.798, 0.115, 9.158], [-0.512, 2.375, 8.299], [-5.187, -0.502, 5.341], [-5.396, -1.814, 0.877], [-3.427, -3.146, -2.892], [-0.329, -4.375, -2.718], [-1.534, 0.889, -4.098], [1.567, 1.817, -8.004], [4.658, 1.376, -6.793], [2.674, -2.021, 0.551], [2.88, -0.705, 5.015]]}

C=C[C@@H](OC(=O)CSC)C1CCC1

Angles: C1–C2–C3 123°, C2–C3–O4 107°, C2–C3–C10 112°, O4–C3–C10 108°, C3–O4–C5 117°, O4–C5–O6 125°, O4–C5–C7 111°, O6–C5–C7 124°, C5–C7–S8 110°, C7–S8–C9 100°, C3–C10–C11 118°, C3–C10–C13 119°, C11–C10–C13 88°, C10–C11–C12 88°, C11–C12–C13 88°, C10–C13–C12 88°

C3 [C@@H]: H17, O4, C10 clockwise seen from C2

{"atoms": ["C", "C", "C", "O", "C", "O", "C", "S", "C", "C", "C", "C", "C", "H", "H", "H", "H", "H", "H", "H", "H", "H", "H", "H", "H", "H", "H", "H", "H"],
 "positions": [[-1.234, 3.867, -5.884], [-1.706, 3.51, -3.439], [-0.441, 1.519, -1.898], [0.544, 2.755, 0.344], [2.745, 1.896, 1.254], [4.064, 0.334, 0.242], [3.329, 3.06, 3.778], [1.887, 1.2, 6.26], [3.779, -1.621, 6.028], [-2.259, -0.518, -1.06], [-3.37, -2.281, -3.102], [-3.2, -4.46, -1.167], [-1.223, -2.891, 0.294], [0.177, 2.756, -6.861], [-2.244, 5.272, -6.968], [-3.12, 4.636, -2.474], [1.135, 0.686, -2.93], [2.517, 4.94, 3.924], [5.365, 3.131, 4.048], [3.06, -2.917, 7.451], [3.607, -2.477, 4.168], [5.753, -1.205, 6.423], [-3.77, 0.338, 0.055], [-2.02, -2.544, -4.638], [-5.203, -1.805, -3.894], [-2.638, -6.313, -1.856], [-4.95, -4.641, -0.099], [0.689, -3.307, -0.347], [-1.272, -2.912, 2.351]]}